## Calculated reaction enthalpies from bond strengths (isolated molecules, 298.15 K, bond dissociation enthalpies in kJ/mol, ±1.8 kJ/mol)

S=CCCl + bromine, BrBr -> S=C(Br)CCl + hydrogen bromide, Br
Broken: C-H in S=CCCl 388.9, Br-Br in bromine, BrBr 192.5
Formed: C-Br in S=C(Br)CCl 267.9, H-Br in hydrogen bromide, Br 364.7
ΔH = 581.4 - 632.6 = -51.2 kJ/mol